# Isomers of C15H18O2, calculated (gas phase, 298.15 K, ±0.3 kcal/mol)

isomer,ΔH relative to the lowest isomer listed (kcal/mol)
CC(=O)O[C@H]1CCC=C[C@@H]1c1ccc(C)cc1,0.0
CC(=O)O[C@H]1CCC=C[C@H]1c1ccc(C)cc1,0.6